Bond dissociation enthalpies, computed (isolated molecules, 298.15 K, machine-learned potential, ±1.9 kJ/mol)

CS(=O)CCC1CO1:

bond	radicals formed	bond dissociation enthalpy (kJ/mol)
C-S	methyl radical, [CH3] + O=[S]CCC1CO1	228
C-S	C[S]=O + [CH2]CC1CO1	229
C-C	[CH2]S(C)=O + [CH2]C1CO1	368
C-C	[CH2]CS(C)=O + [CH]1CO1	398
C-H	CS(=O)C[CH]C1CO1 + hydrogen atom, [H]	405
C-H	CS(=O)[CH]CC1CO1 + hydrogen atom, [H]	413
C-H	[CH2]S(=O)CCC1CO1 + hydrogen atom, [H]	423
C-H	CS(=O)CC[C]1CO1 + hydrogen atom, [H]	430
C-H	CS(=O)CCC1[CH]O1 + hydrogen atom, [H]	435

CS(=O)CCS(C)=O:

bond	radicals formed	bond dissociation enthalpy (kJ/mol)
C-S	C[S]=O + [CH2]CS(C)=O	222
C-S	methyl radical, [CH3] + CS(=O)CC[S]=O	230
C-C	[CH2]S(C)=O + [CH2]S(C)=O	377
C-H	CS(=O)[CH]CS(C)=O + hydrogen atom, [H]	400
C-H	[CH2]S(=O)CCS(C)=O + hydrogen atom, [H]	423